## Reaction enthalpies from bond strengths (computed, gas phase, 298.15 K, bond dissociation enthalpies in kJ/mol, ±2 kJ/mol)

CSC1CCC(F)CC1 + ammonia, N -> NF + methylthiocyclohexane, CSC1CCCCC1
Broken: F-C in CSC1CCC(F)CC1 482.5, N-H in ammonia, N 448.6
Formed: F-N in NF 291.8, C-H in methylthiocyclohexane, CSC1CCCCC1 415.0
ΔH = 931.1 - 706.8 = 224.3 kJ/mol